**Vibrations, computed (gas phase, harmonic)**

CS(=O)(=O)[C@@H]1C[C@H](CN)CC[C@H]1C(=O)O, C9H17NO4S

Vibrational wavenumbers, cm⁻¹: 44, 66, 73, 86, 119, 140, 158, 196, 219, 226, 231, 250, 264, 281, 303, 319, 371, 414, 432, 473, 515, 520, 524, 565, 598, 667, 752, 759, 772, 804, 842, 868, 875, 936, 967, 979, 984, 996, 1013, 1055, 1073, 1106, 1121, 1126, 1140, 1147, 1176, 1179, 1213, 1241, 1259, 1282, 1295, 1307, 1318, 1342, 1352, 1357, 1359, 1368, 1380, 1388, 1412, 1433, 1441, 1460, 1472, 1488, 1496, 1503, 1512, 1664, 1800, 2971, 3007, 3019, 3031, 3038, 3059, 3061, 3073, 3083, 3084, 3097, 3104, 3165, 3184, 3515, 3598, 3767
Zero-point energy: 710.2 kJ/mol
Entropy at 298.15 K (vibrations below 60 cm^-1 counted as 60): 523.8 J/(mol K)
Rotational constants (GHz): 0.768, 0.389, 0.289

CS(=O)(=O)[C@@H]1C[C@H](CN)CCc2ccccc21, C13H19NO2S

Vibrational wavenumbers, cm⁻¹: 46, 55, 79, 97, 114, 140, 164, 192, 218, 238, 245, 259, 273, 301, 327, 338, 370, 392, 443, 463, 473, 498, 513, 551, 575, 606, 635, 703, 740, 762, 786, 790, 793, 842, 871, 892, 907, 934, 962, 969, 977, 990, 999, 1008, 1018, 1049, 1077, 1090, 1116, 1121, 1164, 1167, 1175, 1177, 1180, 1213, 1229, 1234, 1264, 1277, 1311, 1319, 1335, 1336, 1348, 1356, 1365, 1365, 1381, 1400, 1408, 1425, 1461, 1464, 1486, 1490, 1500, 1516, 1523, 1531, 1627, 1652, 1660, 2986, 3010, 3016, 3040, 3054, 3055, 3059, 3063, 3067, 3099, 3108, 3166, 3171, 3180, 3180, 3193, 3207, 3504, 3590
Zero-point energy: 808.0 kJ/mol
Entropy at 298.15 K (vibrations below 60 cm^-1 counted as 60): 530.5 J/(mol K)
Rotational constants (GHz): 0.468, 0.424, 0.284

CS(=O)(=O)[C@@H]1C[C@H](CNc2ccccn2)CN1, C11H17N3O2S

Vibrational wavenumbers, cm⁻¹: 32, 48, 62, 72, 87, 158, 170, 182, 202, 211, 266, 270, 279, 320, 365, 382, 414, 425, 501, 510, 531, 538, 556, 611, 628, 640, 739, 750, 770, 786, 792, 802, 837, 870, 874, 929, 948, 975, 979, 991, 996, 999, 1000, 1010, 1033, 1041, 1066, 1108, 1122, 1135, 1147, 1169, 1173, 1203, 1216, 1242, 1273, 1303, 1310, 1319, 1326, 1346, 1352, 1354, 1361, 1366, 1375, 1411, 1454, 1455, 1464, 1486, 1492, 1498, 1510, 1528, 1567, 1627, 1655, 3040, 3045, 3059, 3060, 3063, 3064, 3124, 3128, 3130, 3169, 3170, 3180, 3185, 3200, 3219, 3482, 3585
Zero-point energy: 747.0 kJ/mol
Entropy at 298.15 K (vibrations below 60 cm^-1 counted as 60): 527.7 J/(mol K)
Rotational constants (GHz): 0.748, 0.311, 0.261